**Conformers, calculated (gas phase, atoms numbered as in the SMILES, hydrogens last, from a machine-learned potential, ±0.4 kJ/mol)**

C[C@@H]([C@@H]1CCCC[C@@H]1C(F)F)C(F)(F)F:

conformer: shape | ΔE (kJ/mol)
1: C1-C2-C3-C4 33°; C7-C8-C9-F10 -63°; C1-C2-C12-F13 174°; C2 on C3 equatorial; C9 on C8 axial | 0.0
2: C1-C2-C3-C4 -48°; C7-C8-C9-F10 55°; C1-C2-C12-F13 173°; C2 on C3 equatorial; C9 on C8 axial | 4.5
3: C1-C2-C3-C4 62°; C7-C8-C9-F10 61°; C1-C2-C12-F13 65°; C2 on C3 axial; C9 on C8 equatorial | 9.8
4: C1-C2-C3-C4 -72°; C7-C8-C9-F10 60°; C1-C2-C12-F13 -72°; C2 on C3 axial; C9 on C8 equatorial | 12.9
5: C1-C2-C3-C4 176°; C7-C8-C9-F10 -66°; C1-C2-C12-F13 169°; C2 on C3 equatorial; C9 on C8 axial | 15.4

C[C@@H]([C@@H]1CCCC[C@H]1C(F)F)C(F)(F)F:

1: C1-C2-C3-C4 65°; C7-C8-C9-F10 65°; C1-C2-C12-F13 -172°; C2 on C3 equatorial; C9 on C8 equatorial | 0.0
2: C1-C2-C3-C4 -148°; C7-C8-C9-F10 65°; C1-C2-C12-F13 63°; C2 on C3 equatorial; C9 on C8 equatorial | 7.5
3: C1-C2-C3-C4 46°; C7-C8-C9-F10 -180°; C1-C2-C12-F13 60° | 18.0
4: C1-C2-C3-C4 -155°; C7-C8-C9-F10 -160°; C1-C2-C12-F13 55°; C2 on C3 equatorial; C9 on C8 equatorial | 20.8
5: C1-C2-C3-C4 -40°; C7-C8-C9-F10 63°; C1-C2-C12-F13 -58° | 21.2